Geometry (calculated, gas phase, Å, at the energy minimum)

CC(C)(C)c1cccc2cnsc12, C11H13NS

26
CC(C)(C)c1cccc2cnsc12
H 1.0313 -2.4696 1.1984
N -0.1903 3.2169 -1.9015
H -0.1952 3.4455 2.2181
C -0.1408 2.4981 1.7003
C -1.1720 -1.5438 -1.2813
C -0.0748 1.2210 -0.3795
H 1.3915 -2.3627 -1.7944
C 1.3356 -1.3999 -1.2846
H 0.1939 -3.4519 -0.0002
C -0.1424 2.4524 0.2983
C 0.0761 -1.3507 -0.4115
H -0.2627 4.5788 -0.3591
H -1.2677 -0.7768 -2.0477
H -0.7374 -2.5676 1.2056
C 0.0026 0.0831 1.6975
C -0.0675 1.3090 2.3859
H -0.0624 1.3036 3.4666
C -0.2053 3.5347 -0.6359
C 0.0007 -0.0111 0.3140
H -2.0728 -1.5205 -0.6677
H 1.3461 -0.6201 -2.0441
H 0.0612 -0.8190 2.2869
S -0.0995 1.5681 -2.0761
H -1.1225 -2.5113 -1.7824
C 0.1446 -2.5223 0.5665
H 2.2299 -1.2837 -0.6720

Rotational constants (GHz): 1.107, 0.675, 0.462

c1cnc2c(c1)NCOCCC2, C9H12N2O

24
c1cnc2c(c1)NCOCCC2
H -2.2434 -0.4056 1.5293
N -0.0167 0.6271 2.1145
C -1.6379 -0.3760 0.6253
H 1.3437 1.4453 3.4187
C -2.1820 0.7037 -0.3105
C 0.8511 -0.6971 0.3106
C 2.3447 0.2763 1.9163
C 1.2334 0.8277 2.5370
C -0.2154 -0.1362 1.0347
H -2.2723 1.6518 0.2244
H 0.4747 -1.4328 -2.8983
H 3.3361 0.4514 2.3075
N 0.5888 -1.4748 -0.8458
C 2.1453 -0.4910 0.7776
H 0.9841 0.1211 -2.1833
H -1.6988 -1.3399 0.1223
H -0.3686 1.4180 -1.2372
C 0.3089 -0.7391 -2.0766
C -1.3029 0.9275 -1.5263
H -1.8115 1.5740 -2.2421
H 1.3465 -2.1208 -1.0163
H 2.9838 -0.9265 0.2482
O -1.0106 -0.2973 -2.1929
H -3.1811 0.4133 -0.6372

Rotational constants (GHz): 1.666, 0.843, 0.639

C#CNc1ccc2nc(S(=O)(=O)[C@H]3CCCO[C@H]3C)ncc2n1, C15H16N4O3S

39
C#CNc1ccc2nc(S(=O)(=O)[C@H]3CCCO[C@H]3C)ncc2n1
C -1.8781 -3.3660 0.8708
H 2.8328 5.5905 -6.7088
H -2.7800 -2.7956 0.6405
O 0.4842 0.5478 3.1054
O 1.8370 -1.0580 1.7770
H -0.0041 -3.4450 4.7256
H -1.1817 -4.6433 2.4632
H 3.2709 1.9145 -1.7960
H -2.1698 2.1426 -0.9498
O -2.0950 -2.9571 3.2524
C 2.1146 5.2133 -6.0253
C 0.6671 3.4753 -3.3333
H -1.1982 -1.3662 4.0587
C -0.0992 2.2801 -1.5623
C 2.2733 2.2524 -2.0364
C -0.7658 -1.4438 1.9614
N -0.3613 3.1008 -2.6107
H 0.2604 -3.0217 0.9189
C -1.1549 1.8301 -0.7370
S 0.6224 -0.3300 1.9788
N 0.3794 4.3101 -4.3932
C 1.2897 4.7894 -5.2570
N -0.9481 1.0391 0.2923
C 1.1883 1.8244 -1.2285
H -0.5914 4.5491 -4.5084
H -2.9403 -4.5351 2.3498
C 0.2809 -2.8872 3.8351
N 1.4000 0.9974 -0.1745
C -2.0176 -3.9667 2.2578
C -0.6612 -2.4475 0.8188
H -0.6125 -1.9258 -0.1386
H 1.0724 -2.1885 4.0977
C -0.9373 -2.1306 3.3297
H 2.8009 3.4371 -3.7369
H -1.6294 -0.7945 1.8114
C 2.0167 3.0776 -3.0877
H 0.6875 -3.5796 3.1014
C 0.3354 0.6729 0.5069
H -1.7879 -4.1624 0.1307

Rotational constants (GHz): 0.762, 0.100, 0.095

C#CNc1ccc2nc(S(=O)(=O)[C@H]3CCCO[C@@H]3C)ncc2n1, C15H16N4O3S

39
C#CNc1ccc2nc(S(=O)(=O)[C@H]3CCCO[C@@H]3C)ncc2n1
H -1.3694 5.4635 -0.0118
C 0.9931 1.1102 1.6322
C 0.2150 -2.5694 -1.4915
C -0.1016 -2.7404 0.0007
H -0.4134 8.9854 0.3305
N 0.9582 3.5015 1.4414
H 1.5238 -4.9676 0.3857
H 0.0428 -5.0446 -2.2784
C 0.9173 -4.8139 -1.6566
H 1.9374 1.1630 2.1600
O -2.4259 -1.6316 -0.5094
H -0.6821 -2.8440 -2.0597
C 0.6686 -1.1829 -1.8884
C 0.3248 4.5644 1.0063
H -0.6512 -4.3143 1.3725
C -0.9201 4.5351 0.3076
H 1.4966 -0.8561 -1.2594
H -0.1498 -0.4692 -1.8121
H 1.0085 -1.2071 -2.9215
H 1.7620 -5.3945 -2.0202
O 1.2735 -3.4530 -1.8311
C -0.0162 8.0396 0.6002
S -1.4552 -1.7052 0.5394
C -0.4852 -4.1909 0.3047
H 0.3126 -6.1567 -0.0926
H 0.7603 -2.4387 0.5992
N 0.9409 5.7726 1.2606
H 1.8128 5.7206 1.7606
C 0.4414 6.9710 0.9154
C 0.3705 2.3031 1.1973
C -0.8502 2.1552 0.5157
O -1.8423 -2.1174 1.8573
N -1.3915 0.9328 0.2831
H -2.4442 3.2384 -0.4606
H -1.4253 -4.4240 -0.2031
C 0.6155 -5.1145 -0.2017
N 0.4626 -0.0724 1.4176
C -1.5040 3.3300 0.0634
C -0.7107 -0.0781 0.7467

Rotational constants (GHz): 0.719, 0.105, 0.101

CS[C@H]1CC[C@H]1CC#N, C7H11NS

20
CS[C@H]1CC[C@H]1CC#N
C -0.7262 -0.6322 1.2514
C 0.6198 0.2427 -0.7601
S 2.0447 0.5482 0.2817
H 0.7604 2.3512 1.2549
H 0.9502 -1.1920 -2.4631
H -1.4551 -2.0383 -0.9483
H -0.3782 0.1071 1.9725
H -1.4834 0.7965 -0.1664
H -1.4846 -0.7086 -2.1188
C 0.5628 -1.1336 -1.4502
C -2.0424 -1.1165 1.6671
H 1.0402 -1.9030 -0.8442
H 0.5442 1.0427 -1.4973
C -0.9700 -1.1119 -1.2497
C 1.7091 2.2614 0.7290
H 2.5093 2.5864 1.3889
N -3.0938 -1.4912 1.9691
H -0.0211 -1.4631 1.2910
C -0.7853 -0.0387 -0.1508
H 1.6995 2.8930 -0.1569

Rotational constants (GHz): 2.232, 0.860, 0.694

CS[C@H]1CC[C@@H]1CC#N, C7H11NS

20
CS[C@H]1CC[C@@H]1CC#N
C 0.9545 -1.3607 0.8399
C -1.4862 -0.6320 1.6158
H -0.5336 1.7774 -2.6606
C 0.1435 0.3106 -0.2286
H 0.3464 0.4238 1.9219
H -0.5643 -0.1354 -0.9310
N -2.5679 -2.3059 -0.0830
H 0.2321 3.3443 -2.3455
C 0.2694 2.2804 -2.1258
S 0.0616 2.0955 -0.3461
H -1.4775 -1.0904 2.6050
H -2.1071 0.2629 1.6714
H 1.2325 1.8873 -2.4435
C 1.4969 -0.4354 -0.2737
C -0.0738 -0.2620 1.1844
H 1.7855 -0.8919 -1.2167
H 1.6391 -1.6693 1.6255
C -2.1112 -1.5676 0.6806
H 2.2983 0.2059 0.0893
H 0.4618 -2.2375 0.4207

Rotational constants (GHz): 2.103, 0.860, 0.767